Effects of one substituent (computed, isolated molecules, 298.15 K, machine-learned potential, ±0.03 eV):

Addition of hydrogen cyanide to the carbonyl group with C#N:

| substituent | molecule | product | reaction enthalpy (eV) |
| --- | --- | --- | --- |
| mercapto | CS(=O)(=O)CC(=O)c1cccc(S)c1 | CS(=O)(=O)CC(O)(C#N)c1cccc(S)c1 | -0.428 |
| dimethylamino | CN(C)c1cccc(C(=O)CS(C)(=O)=O)c1 | CN(C)c1cccc(C(O)(C#N)CS(C)(=O)=O)c1 | -0.422 |
| cyano | CS(=O)(=O)CC(=O)c1cccc(C#N)c1 | CS(=O)(=O)CC(O)(C#N)c1cccc(C#N)c1 | -0.420 |
| vinyl | C=Cc1cccc(C(=O)CS(C)(=O)=O)c1 | C=Cc1cccc(C(O)(C#N)CS(C)(=O)=O)c1 | -0.409 |
| fluoro | CS(=O)(=O)CC(=O)c1cccc(F)c1 | CS(=O)(=O)CC(O)(C#N)c1cccc(F)c1 | -0.425 |

Bond dissociation enthalpy:

| substituent | molecule | product | bond dissociation enthalpy (eV) |
| --- | --- | --- | --- |
| ethynyl | C#CCNC(=O)C(N)C(C)C | C#CCNC(=O)[C](N)C(C)C + [H] | 3.722 |
| acetyl | CC(=O)CNC(=O)C(N)C(C)C | CC(=O)CNC(=O)[C](N)C(C)C + [H] | 3.697 |
| methyl | CCNC(=O)C(N)C(C)C | CCNC(=O)[C](N)C(C)C + [H] | 3.763 |
| benzyl | CC(C)C(N)C(=O)NCCc1ccccc1 | CC(C)[C](N)C(=O)NCCc1ccccc1 + [H] | 3.689 |
| chloro | CC(C)C(N)C(=O)NCCl | CC(C)[C](N)C(=O)NCCl + [H] | 3.583 |